Calculated effects of one substituent (isolated molecules, 298.15 K, ±0.5 kcal/mol)

Bond dissociation enthalpy

substituent      molecule                 product                            bond dissociation enthalpy (kcal/mol)
phenyl           Cc1cccc(NCc2ccccc2)c1    Cc1cccc([NH])c1 + [CH2]c1ccccc1    60.8
cyano            Cc1cccc(NCC#N)c1         Cc1cccc([NH])c1 + [CH2]C#N         63.2
methylthio       CSCNc1cccc(C)c1          [CH2]SC + Cc1cccc([NH])c1          65.7
formyl           Cc1cccc(NCC=O)c1         Cc1cccc([NH])c1 + [CH2]C=O         66.4
dimethylamino    Cc1cccc(NCN(C)C)c1       Cc1cccc([NH])c1 + [CH2]N(C)C       67.2
amino            Cc1cccc(NCN)c1           Cc1cccc([NH])c1 + [CH2]N           68.9
methoxycarbonyl  COC(=O)CNc1cccc(C)c1     [CH2]C(=O)OC + Cc1cccc([NH])c1     69.2
trifluoromethyl  Cc1cccc(NCC(F)(F)F)c1    Cc1cccc([NH])c1 + [CH2]C(F)(F)F    73.4
hydroxymethyl    Cc1cccc(NCCO)c1          Cc1cccc([NH])c1 + [CH2]CO          74.0
hydroxy          Cc1cccc(NCO)c1           Cc1cccc([NH])c1 + [CH2]O           74.5
methylsulfonyl   Cc1cccc(NCS(C)(=O)=O)c1  Cc1cccc([NH])c1 + [CH2]S(C)(=O)=O  76.5
acetoxy          CC(=O)OCNc1cccc(C)c1     [CH2]OC(C)=O + Cc1cccc([NH])c1     77.8

substituent      molecule        product                  bond dissociation enthalpy (kcal/mol)
vinyl            C=CCC#CCF       [CH2]C=C + [C]#CCF       110.6
ethynyl          C#CCC#CCF       C#C[CH2] + [C]#CCF       111.3
phenyl           FCC#CCc1ccccc1  [C]#CCF + [CH2]c1ccccc1  112.4
mercapto         FCC#CCS         [C]#CCF + [CH2]S         117.3
acetyl           CC(=O)CC#CCF    [CH2]C(C)=O + [C]#CCF    118.8
carboxy          O=C(O)CC#CCF    [CH2]C(=O)O + [C]#CCF    119.2
methoxy          COCC#CCF        [CH2]OC + [C]#CCF        120.2
chloro           FCC#CCCl        [C]#CCF + [CH2]Cl        120.3
hydroxy          OCC#CCF         [CH2]O + [C]#CCF         120.3
methyl           CCC#CCF         [CH2]C + [C]#CCF         125.3
trifluoromethyl  FCC#CCC(F)(F)F  [C]#CCF + [CH2]C(F)(F)F  126.0
hydroxymethyl    OCCC#CCF        [CH2]CO + [C]#CCF        126.9

Proton affinity

substituent      molecule                  product                       proton affinity (kcal/mol)
nitro            O=[N+]([O-])C1CN(CO)CCO1  O=[N+]([O-])C1CN(CO)CC[OH+]1  188.4
bromo            OCN1CCOC(Br)C1            OCN1CC[OH+]C(Br)C1            188.8
chloro           OCN1CCOC(Cl)C1            OCN1CC[OH+]C(Cl)C1            190.7
mercapto         OCN1CCOC(S)C1             OCN1CC[OH+]C(S)C1             194.9
carboxy          O=C(O)C1CN(CO)CCO1        O=C(O)C1CN(CO)CC[OH+]1        196.5
methyl           CC1CN(CO)CCO1             CC1CN(CO)CC[OH+]1             200.7
methoxy          COC1CN(CO)CCO1            COC1CN(CO)CC[OH+]1            201.8
methoxycarbonyl  COC(=O)C1CN(CO)CCO1       COC(=O)C1CN(CO)CC[OH+]1       203.2
phenyl           OCN1CCOC(c2ccccc2)C1      OCN1CC[OH+]C(c2ccccc2)C1      204.0
cyclopropyl      OCN1CCOC(C2CC2)C1         OCN1CC[OH+]C(C2CC2)C1         205.8
benzyl           OCN1CCOC(Cc2ccccc2)C1     OCN1CC[OH+]C(Cc2ccccc2)C1     206.4
isopropyl        CC(C)C1CN(CO)CCO1         CC(C)C1CN(CO)CC[OH+]1         209.3